Calculated enthalpies of homolysis (gas phase, 298.15 K, some bonds left out, ±0.03 eV)

**O=C(Oc1ncc2ccccc2n1)c1ccccn1**

bond: radicals formed, enthalpy of homolysis (eV)
C-O: O=[C]c1ccccn1 + [O]c1ncc2ccccc2n1, 3.609
C-C: O=[C]Oc1ncc2ccccc2n1 + [c]1ccccn1, 4.252
C-O: [O]C(=O)c1ccccn1 + [c]1ncc2ccccc2n1, 4.374
C-H: O=C(Oc1n[c]c2ccccc2n1)c1ccccn1 + [H], 4.614
C-H: O=C(Oc1ncc2ccccc2n1)c1ccc[c]n1 + [H], 4.664
C-H: O=C(Oc1ncc2ccccc2n1)c1c[c]ccn1 + [H], 4.874
C-H: O=C(Oc1ncc2cc[c]cc2n1)c1ccccn1 + [H], 4.889
C-H: O=C(Oc1ncc2[c]cccc2n1)c1ccccn1 + [H], 4.913
C-H: O=C(Oc1ncc2c[c]ccc2n1)c1ccccn1 + [H], 4.917
C-H: O=C(Oc1ncc2ccccc2n1)c1cc[c]cn1 + [H], 4.920
C-H: O=C(Oc1ncc2ccccc2n1)c1[c]cccn1 + [H], 4.980
C-H: O=C(Oc1ncc2ccc[c]c2n1)c1ccccn1 + [H], 5.006

**O=C(Oc1nccc(C(F)(F)F)n1)c1ccccc1**

C-O: O=[C]c1ccccc1 + [O]c1nccc(C(F)(F)F)n1, 3.841
C-O: [O]C(=O)c1ccccc1 + FC(F)(F)c1ccn[c]n1, 4.404
C-C: O=C(Oc1n[c]ccn1)c1ccccc1 + F[C](F)F, 4.447
C-C: O=[C]Oc1nccc(C(F)(F)F)n1 + [c]1ccccc1, 4.638
C-H: O=C(Oc1n[c]cc(C(F)(F)F)n1)c1ccccc1 + [H], 4.695
C-H: O=C(Oc1nccc(C(F)(F)F)n1)c1cc[c]cc1 + [H], 4.898
C-H: O=C(Oc1nccc(C(F)(F)F)n1)c1c[c]ccc1 + [H], 4.909
C-H: O=C(Oc1nccc(C(F)(F)F)n1)c1[c]cccc1 + [H], 4.941
C-H: O=C(Oc1nc[c]c(C(F)(F)F)n1)c1ccccc1 + [H], 5.070
C-F: O=C(Oc1nccc([C](F)F)n1)c1ccccc1 + [F], 5.084

**O=C(Oc1nnc(C(=O)n2nnc(Cl)n2)o1)c1cc[nH]n1**

C-O: O=[C]c1cc[nH]n1 + [O]c1nnc(C(=O)n2nnc(Cl)n2)o1, 3.022
C-N: O=[C]c1nnc(OC(=O)c2cc[nH]n2)o1 + ClC1=N[N]N=N1, 3.781
C-Cl: O=C(Oc1nnc(C(=O)n2n[c]nn2)o1)c1cc[nH]n1 + [Cl], 4.389
C-C: O=C(Oc1nn[c]o1)c1cc[nH]n1 + O=[C]n1nnc(Cl)n1, 4.532
C-O: [O]C(=O)c1cc[nH]n1 + O=C(c1nn[c]o1)n1nnc(Cl)n1, 4.716
N-H: O=C(Oc1nnc(C(=O)n2nnc(Cl)n2)o1)C1=N[N]C=C1 + [H], 4.954
C-C: O=[C]Oc1nnc(C(=O)n2nnc(Cl)n2)o1 + [c]1cc[nH]n1, 4.964
C-H: O=C(Oc1nnc(C(=O)n2nnc(Cl)n2)o1)c1c[c][nH]n1 + [H], 5.235
C-H: O=C(Oc1nnc(C(=O)n2nnc(Cl)n2)o1)c1[c]c[nH]n1 + [H], 5.317

**O=C(Oc1nncnc1S)C(F)(F)c1nnc(Br)nc1Cl**

C-O: O=[C]C(F)(F)c1nnc(Br)nc1Cl + [O]c1nncnc1S, 3.347
C-Br: O=C(Oc1nncnc1S)C(F)(F)c1nn[c]nc1Cl + [Br], 3.395
C-S: O=C(Oc1[c]ncnn1)C(F)(F)c1nnc(Br)nc1Cl + [SH], 3.713
S-H: O=C(Oc1nncnc1[S])C(F)(F)c1nnc(Br)nc1Cl + [H], 3.873
C-Cl: O=C(Oc1nncnc1S)C(F)(F)c1[c]nc(Br)nn1 + [Cl], 3.886
C-C: O=C(Oc1nncnc1S)[C](F)F + Clc1[c]nnc(Br)n1, 4.127
C-O: [O]C(=O)C(F)(F)c1nnc(Br)nc1Cl + Sc1[c]nncn1, 4.363
C-F: O=C(Oc1nncnc1S)[C](F)c1nnc(Br)nc1Cl + [F], 4.545
C-H: O=C(Oc1nn[c]nc1S)C(F)(F)c1nnc(Br)nc1Cl + [H], 4.839

**O=C(Oc1nncs1)c1nccc2ccnnc12**

C-O: O=[C]c1nccc2ccnnc12 + [O]c1nncs1, 2.700
C-C: O=[C]Oc1nncs1 + [c]1nccc2ccnnc12, 4.233
C-O: [O]C(=O)c1nccc2ccnnc12 + [c]1nncs1, 4.336
C-H: O=C(Oc1nncs1)c1n[c]cc2ccnnc12 + [H], 4.775
C-H: O=C(Oc1nncs1)c1nccc2c[c]nnc12 + [H], 4.823
C-H: O=C(Oc1nncs1)c1nccc2[c]cnnc12 + [H], 4.868
C-H: O=C(Oc1nn[c]s1)c1nccc2ccnnc12 + [H], 4.904
C-H: O=C(Oc1nncs1)c1nc[c]c2ccnnc12 + [H], 4.942

**O=C(Oc1nnno1)C1CCCCO1**

C-O: O=[C]C1CCCCO1 + [O]c1nnno1, 3.361
C-C: O=[C]Oc1nnno1 + [CH]1CCCCO1, 3.914
C-H: O=C(Oc1nnno1)C1CCC[CH]O1 + [H], 4.233
C-H: O=C(Oc1nnno1)C1C[CH]CCO1 + [H], 4.310
C-H: O=C(Oc1nnno1)C1CC[CH]CO1 + [H], 4.359
C-H: O=C(Oc1nnno1)C1[CH]CCCO1 + [H], 4.393

**O=C(Oc1nnsc1OC(=O)n1ncnn1)C1COC(S)C1**

C-O: [O]c1snnc1OC(=O)C1COC(S)C1 + O=[C]n1ncnn1, 2.951
C-S: O=C(Oc1nnsc1OC(=O)n1ncnn1)C1C[CH]OC1 + [SH], 3.130
C-O: O=[C]C1COC(S)C1 + [O]c1nnsc1OC(=O)n1ncnn1, 3.243
S-H: O=C(Oc1nnsc1OC(=O)n1ncnn1)C1COC([S])C1 + [H], 3.819
C-H: O=C(Oc1nnsc1OC(=O)n1ncnn1)[C]1COC(S)C1 + [H], 3.956
C-H: O=C(Oc1nnsc1OC(=O)n1ncnn1)C1CO[C](S)C1 + [H], 4.056
C-C: O=[C]Oc1nnsc1OC(=O)n1ncnn1 + SC1C[CH]CO1, 4.154
C-H: O=C(Oc1nnsc1OC(=O)n1ncnn1)C1[CH]OC(S)C1 + [H], 4.159
C-H: O=C(Oc1nnsc1OC(=O)n1ncnn1)C1[CH]C(S)OC1 + [H], 4.267
C-N: O=[C]Oc1snnc1OC(=O)C1COC(S)C1 + C1=N[N]N=N1, 4.349
C-O: O=C(Oc1[c]snn1)C1COC(S)C1 + [O]C(=O)n1ncnn1, 4.397
C-O: [O]C(=O)C1COC(S)C1 + O=C(Oc1[c]nns1)n1ncnn1, 4.542
C-H: O=C(Oc1nnsc1OC(=O)n1n[c]nn1)C1COC(S)C1 + [H], 5.300